Bonds broken and formed (calculated, isolated molecules, 298.15 K, bond dissociation enthalpies in kJ/mol, from a machine-learned potential, ±2 kJ/mol):

O=P(O)(O)OCB(O)O + [H][H] (hydrogen) → CB(O)O + O=P(O)(O)O (phosphoric acid): ΔH -91.4 kJ/mol
  broken: C-O in O=P(O)(O)OCB(O)O 366.2, H-H in [H][H] (hydrogen) 435.4
  formed: C-H in CB(O)O 413.2, O-H in O=P(O)(O)O (phosphoric acid) 479.8